**Enthalpies of homolysis (computed, gas phase, 298.15 K, ±0.02 eV)**

N#CC=NC(=O)Cc1ccc(N)cc1

| bond | radicals formed | enthalpy of homolysis (eV) |
| --- | --- | --- |
| C-C | N#CC=N[C]=O + [CH2]c1ccc(N)cc1 | 2.263 |
| C-N | [N]=CC#N + Nc1ccc(C[C]=O)cc1 | 3.430 |
| C-H | N#CC=NC(=O)[CH]c1ccc(N)cc1 + [H] | 3.459 |
| N-H | N#CC=NC(=O)Cc1ccc([NH])cc1 + [H] | 3.985 |
| C-H | N#C[C]=NC(=O)Cc1ccc(N)cc1 + [H] | 4.201 |
| C-C | [CH2]C(=O)N=CC#N + Nc1cc[c]cc1 | 4.299 |
| C-N | N#CC=NC(=O)Cc1cc[c]cc1 + [NH2] | 4.557 |
| C-H | N#CC=NC(=O)Cc1[c]cc(N)cc1 + [H] | 4.900 |
| C-H | N#CC=NC(=O)Cc1c[c]c(N)cc1 + [H] | 4.924 |
| C-C | [C]#N + [CH]=NC(=O)Cc1ccc(N)cc1 | 4.993 |

CC(O)B(O)O

| bond | radicals formed | enthalpy of homolysis (eV) |
| --- | --- | --- |
| C-C | [CH3] + O[CH]B(O)O | 3.333 |
| C-H | C[C](O)B(O)O + [H] | 3.635 |
| C-O | C[CH]B(O)O + [OH] | 3.859 |
| C-B | C[CH]O + O[B]O | 4.255 |
| C-H | [CH2]C(O)B(O)O + [H] | 4.355 |
| O-H | CC([O])B(O)O + [H] | 4.433 |
| O-H | CC(O)B([O])O + [H] | 4.930 |
| B-O | CC(O)[B]O + [OH] | 6.553 |